Reaction enthalpies from bond strengths (computed, isolated molecules, 298.15 K, bond dissociation enthalpies in kJ/mol, from a machine-learned potential, ±2 kJ/mol):

CCCNC(=O)OCCl + F -> O=C(NCF)OCCl + CC
Broken: C-C in CCCNC(=O)OCCl 350.4, F-H in F 570.3
Formed: C-F in O=C(NCF)OCCl 454.1, C-H in CC 422.8
ΔH = 920.7 - 876.9 = 43.8 kJ/mol